One bond to hydrogen stretched or pressed: computed positions (Å) and forces (eV/Å, ±0.009); atoms in the order of the SMILES, hydrogens last

| molecule | bond | relaxed length (Å) | length (Å) | force on H, away from its neighbour (eV/Å) | energy above the relaxed shape (eV) |
| --- | --- | --- | --- | --- | --- |
| C#CC[C@@H](O)C(=C)C | C8–H16 | 1.091 | 0.960 | 6.323 | 0.363 |
| CC#C/C=C/C=C\C=C/P(C)C | C7–H19 | 1.082 | 1.406 | -4.735 | 1.034 |
| C#CCc1ccc(CCO)cc1 | O10–H22 | 0.962 | 0.884 | 5.181 | 0.182 |

# C#CC[C@@H](O)C(=C)C

18
positions, forces
C 2.263 1.993 -1.988 -0.034 -0.015 0.022
C 1.260 1.619 -1.432 0.043 0.026 -0.028
C 0.100 1.089 -0.720 -0.027 -0.010 0.007
C 0.359 -0.358 -0.270 -0.036 -0.021 -0.003
O 1.513 -0.422 0.550 0.030 0.014 -0.002
C -0.803 -0.902 0.518 0.044 -0.097 -0.019
C -1.598 -1.825 -0.021 -0.001 0.003 -0.016
C -1.012 -0.353 1.897 1.160 -5.858 0.217
H 3.128 2.348 -2.490 0.000 -0.001 -0.003
H -0.102 1.710 0.153 -0.001 0.004 0.013
H -0.780 1.113 -1.363 0.008 -0.003 -0.004
H 0.495 -0.973 -1.165 0.007 0.007 0.003
H 2.229 0.010 0.074 -0.007 -0.008 0.010
H -1.410 -2.220 -1.010 -0.007 -0.004 -0.019
H -2.455 -2.208 0.516 -0.003 -0.014 0.002
H -1.203 0.588 1.874 -1.247 6.196 -0.179
H -0.114 -0.483 2.497 0.020 -0.132 0.005
H -1.844 -0.855 2.386 0.050 -0.087 -0.006

# CC#C/C=C/C=C\C=C/P(C)C

27
positions, forces
C -2.927 -6.004 -0.448 -0.006 0.008 -0.015
C -2.869 -4.548 -0.506 0.007 0.004 0.002
C -2.808 -3.341 -0.550 0.004 0.002 0.004
C -2.769 -1.922 -0.607 -0.027 -0.003 -0.006
C -1.659 -1.192 -0.373 0.089 -0.003 0.027
C -1.662 0.251 -0.437 -0.105 0.338 -0.045
C -0.609 1.070 -0.214 -0.656 3.939 -0.325
C 0.730 0.640 0.133 -0.049 0.391 -0.028
C 1.774 1.463 0.359 0.007 -0.001 0.002
P 1.718 3.277 0.280 0.030 0.062 0.005
C 2.497 3.637 1.907 0.020 -0.051 0.016
C 3.191 3.542 -0.789 0.017 -0.003 0.001
H -3.935 -6.359 -0.654 -0.004 0.000 -0.001
H -2.254 -6.446 -1.180 0.002 -0.003 -0.004
H -2.636 -6.362 0.538 0.004 -0.005 0.017
H -3.694 -1.413 -0.852 -0.002 0.000 -0.003
H -0.742 -1.711 -0.128 -0.007 -0.003 -0.002
H -2.613 0.708 -0.690 0.013 -0.030 0.007
H -0.812 2.457 -0.322 0.745 -4.661 0.379
H 0.903 -0.427 0.216 -0.061 -0.003 -0.016
H 2.731 1.011 0.611 -0.004 0.000 0.000
H 1.796 3.405 2.707 0.009 0.002 -0.008
H 2.737 4.699 1.960 -0.001 0.021 -0.002
H 3.412 3.060 2.055 -0.020 0.011 0.002
H 3.449 4.601 -0.785 -0.008 -0.015 0.003
H 4.052 2.967 -0.443 0.001 0.005 -0.004
H 2.957 3.253 -1.812 0.000 -0.004 -0.005

# C#CCc1ccc(CCO)cc1

24
positions, forces
C -1.481 -4.189 0.622 -0.003 0.008 -0.002
C -0.739 -3.642 -0.154 -0.005 -0.012 0.012
C 0.161 -2.963 -1.087 0.000 0.009 -0.016
C 0.276 -1.483 -0.802 -0.002 0.035 -0.006
C 1.241 -1.003 0.078 0.015 -0.026 -0.001
C 1.338 0.358 0.350 0.006 -0.011 0.016
C 0.473 1.271 -0.250 -0.009 -0.020 -0.027
C 0.534 2.734 0.090 0.022 -0.004 0.052
C -0.477 3.096 1.174 0.028 0.112 0.042
O -0.234 2.411 2.388 0.227 5.026 0.831
C -0.495 0.783 -1.130 0.016 0.010 0.011
C -0.592 -0.574 -1.404 -0.003 -0.042 0.004
H -2.136 -4.670 1.304 0.000 -0.002 0.004
H 1.146 -3.427 -1.031 0.009 -0.007 0.006
H -0.203 -3.115 -2.104 -0.002 0.001 -0.004
H 1.924 -1.697 0.552 -0.015 0.018 -0.006
H 2.100 0.717 1.031 -0.003 0.001 -0.003
H 0.327 3.335 -0.797 -0.010 0.008 -0.002
H 1.533 2.993 0.445 -0.013 -0.001 -0.014
H -0.407 4.156 1.410 -0.012 -0.004 -0.022
H -1.491 2.896 0.812 -0.009 -0.019 0.013
H -0.275 1.544 2.220 -0.238 -5.100 -0.886
H -1.174 1.476 -1.611 -0.009 0.007 -0.006
H -1.347 -0.933 -2.091 0.012 0.011 0.005